Conformers, computed (isolated molecules, atoms numbered as in the SMILES, hydrogens last, machine-learned potential, ±0.4 kJ/mol):

O=C(C[C@H]1CCC[C@H]2CC[C@@H]2C1)[C@@H]1CCCc2cncnc21:

| conformer | shape | energy above the lowest (kJ/mol) |
| --- | --- | --- |
| 1 | O1-C2-C3-C4 11°; C2-C3-C4-C5 69°; O1-C2-C13-C14 42° | 0.0 |
| 2 | O1-C2-C3-C4 -29°; C2-C3-C4-C5 168°; O1-C2-C13-C14 -110° | 6.2 |
| 3 | O1-C2-C3-C4 2°; C2-C3-C4-C5 -61°; O1-C2-C13-C14 -50° | 7.5 |
| 4 | O1-C2-C3-C4 15°; C2-C3-C4-C5 -65°; O1-C2-C13-C14 -88° | 8.0 |

O=C(C[C@H]1CCC[C@@H]2CC[C@H]2C1)[C@H]1CCCc2cncnc21:

| conformer | shape | energy above the lowest (kJ/mol) |
| --- | --- | --- |
| 1 | O1-C2-C3-C4 -105°; C2-C3-C4-C5 65°; O1-C2-C13-C14 -72° | 0.0 |
| 2 | O1-C2-C3-C4 -15°; C2-C3-C4-C5 164°; O1-C2-C13-C14 -43° | 0.7 |
| 3 | O1-C2-C3-C4 -108°; C2-C3-C4-C5 68°; O1-C2-C13-C14 -65° | 0.9 |
| 4 | O1-C2-C3-C4 4°; C2-C3-C4-C5 73°; O1-C2-C13-C14 -46° | 0.9 |

O=C(C[C@H]1CCCC[C@H](C[C@H]2CCCCN2)SC1)c1ccco1:

| conformer | shape | energy above the lowest (kJ/mol) |
| --- | --- | --- |
| 1 | O1-C2-C3-C4 -105°; C2-C3-C4-C5 55°; C8-C9-C10-C11 56°; C9-C10-C11-C12 60°; O1-C2-C19-C20 5°; C10 on C11 equatorial | 0.0 |
| 2 | O1-C2-C3-C4 101°; C2-C3-C4-C5 171°; C8-C9-C10-C11 169°; C9-C10-C11-C12 173°; O1-C2-C19-C20 -4°; C10 on C11 equatorial | 0.3 |
| 3 | O1-C2-C3-C4 -55°; C2-C3-C4-C5 166°; C8-C9-C10-C11 -179°; C9-C10-C11-C12 -170°; O1-C2-C19-C20 177°; C10 on C11 equatorial | 4.6 |
| 4 | O1-C2-C3-C4 -76°; C2-C3-C4-C5 -61°; C8-C9-C10-C11 167°; C9-C10-C11-C12 -44°; O1-C2-C19-C20 2°; C10 on C11 equatorial | 7.9 |
| 5 | O1-C2-C3-C4 -78°; C2-C3-C4-C5 171°; C8-C9-C10-C11 -43°; C9-C10-C11-C12 -179°; O1-C2-C19-C20 4°; C10 on C11 axial | 9.7 |

O=C(C[C@H]1CCCC[C@@H](C[C@@H]2CCCCN2)SC1)c1ccco1:

| conformer | shape | energy above the lowest (kJ/mol) |
| --- | --- | --- |
| 1 | O1-C2-C3-C4 -75°; C2-C3-C4-C5 169°; C8-C9-C10-C11 -61°; C9-C10-C11-C12 -54°; O1-C2-C19-C20 2°; C10 on C11 equatorial | 0.0 |
| 2 | O1-C2-C3-C4 15°; C2-C3-C4-C5 69°; C8-C9-C10-C11 -59°; C9-C10-C11-C12 -54°; O1-C2-C19-C20 -180°; C10 on C11 equatorial | 3.9 |
| 3 | O1-C2-C3-C4 -2°; C2-C3-C4-C5 -65°; C8-C9-C10-C11 46°; C9-C10-C11-C12 -176°; O1-C2-C19-C20 -1°; C10 on C11 equatorial | 6.4 |
| 4 | O1-C2-C3-C4 97°; C2-C3-C4-C5 172°; C8-C9-C10-C11 -177°; C9-C10-C11-C12 177°; O1-C2-C19-C20 177°; C10 on C11 equatorial | 8.8 |
| 5 | O1-C2-C3-C4 -105°; C2-C3-C4-C5 63°; C8-C9-C10-C11 -168°; C9-C10-C11-C12 -171°; O1-C2-C19-C20 3°; C10 on C11 equatorial | 11.8 |

O=C(CC1CCCCC1)[C@H]1CCCOC1:

| conformer | shape | energy above the lowest (kJ/mol) |
| --- | --- | --- |
| 1 | O1-C2-C3-C4 -29°; C2-C3-C4-C5 -66°; O1-C2-C10-C11 -120°; C3 on C4 equatorial; C2 on C10 equatorial | 0.0 |
| 2 | O1-C2-C3-C4 -111°; C2-C3-C4-C5 -174°; O1-C2-C10-C11 -62°; C3 on C4 equatorial; C2 on C10 equatorial | 0.6 |
| 3 | O1-C2-C3-C4 -125°; C2-C3-C4-C5 180°; O1-C2-C10-C11 -121°; C3 on C4 equatorial; C2 on C10 equatorial | 1.1 |
| 4 | O1-C2-C3-C4 -17°; C2-C3-C4-C5 -69°; O1-C2-C10-C11 98°; C3 on C4 equatorial; C2 on C10 equatorial | 4.1 |
| 5 | O1-C2-C3-C4 21°; C2-C3-C4-C5 -168°; O1-C2-C10-C11 -97°; C3 on C4 axial; C2 on C10 equatorial | 4.8 |

O=C(CC1CCCCC1)[C@H]1CO[C@@H]2CO[C@H]21:

| conformer | shape | energy above the lowest (kJ/mol) |
| --- | --- | --- |
| 1 | O1-C2-C3-C4 -21°; C2-C3-C4-C5 171°; O1-C2-C10-C11 -4°; C3 on C4 equatorial | 0.0 |
| 2 | O1-C2-C3-C4 11°; C2-C3-C4-C5 70°; O1-C2-C10-C11 -1°; C3 on C4 equatorial | 0.4 |
| 3 | O1-C2-C3-C4 -9°; C2-C3-C4-C5 -61°; O1-C2-C10-C11 -9°; C3 on C4 equatorial | 6.5 |
| 4 | O1-C2-C3-C4 9°; C2-C3-C4-C5 -165°; O1-C2-C10-C11 -1°; C3 on C4 axial | 7.3 |
| 5 | O1-C2-C3-C4 126°; C2-C3-C4-C5 -145°; O1-C2-C10-C11 7°; C3 on C4 axial | 14.6 |